**Reaction energies, computed (isolated molecules, 298.15 K, ±0.03 eV)**

| reaction | type | ΔH (eV) | Gibbs energy of reaction (eV) | log10 K |
| --- | --- | --- | --- | --- |
| N#CC(N)(N)C[SiH3] + ClCl → N#CC(N)(N)C([SiH3])Cl + Cl | chlorination of a saturated carbon | -1.161 | -1.130 | 19.1 |
| COC(=O)CC(CO)C(=O)NC[N+](=O)[O-] + ClCl → COC(=O)CC(CO)C(=O)NC(Cl)[N+](=O)[O-] + Cl | chlorination of a saturated carbon | -1.022 | -0.988 | 16.7 |